# Reaction enthalpies from bond strengths (calculated, gas phase, 298.15 K, bond dissociation enthalpies in kJ/mol, ±2 kJ/mol)

CC(=O)NC(C)(C)CN(C)C + chlorine, ClCl → hydrogen chloride, Cl + CN(C)CC(C)(C)NC(=O)CCl
Broken: H-C in CC(=O)NC(C)(C)CN(C)C 413, Cl-Cl in chlorine, ClCl 242
Formed: H-Cl in hydrogen chloride, Cl 431, C-Cl in CN(C)CC(C)(C)NC(=O)CCl 339
ΔH = 655 - 770 = -115 kJ/mol